# Calculated bond dissociation enthalpies (gas phase, 298.15 K, machine-learned potential, ±0.5 kcal/mol)

## CC(CS)S(C)(=O)=O

| bond | radicals formed | bond dissociation enthalpy (kcal/mol) |
| --- | --- | --- |
| C-C | methyl radical ([CH3]) + CS(=O)(=O)[CH]CS | 88.6 |
| C-C | C[CH]S(C)(=O)=O + [CH2]S | 83.1 |
| C-S | [CH2]C(C)S(C)(=O)=O + sulfanyl radical ([SH]) | 73.2 |
| C-S | C[CH]CS + C[S](=O)=O | 69.4 |
| C-S | CC(CS)[S](=O)=O + methyl radical ([CH3]) | 70.6 |
| C-H | [CH2]C(CS)S(C)(=O)=O + hydrogen atom ([H]) | 101.2 |
| C-H | C[C](CS)S(C)(=O)=O + hydrogen atom ([H]) | 95.0 |
| C-H | CC([CH]S)S(C)(=O)=O + hydrogen atom ([H]) | 91.1 |
| S-H | CC(C[S])S(C)(=O)=O + hydrogen atom ([H]) | 86.8 |
| C-H | [CH2]S(=O)(=O)C(C)CS + hydrogen atom ([H]) | 104.4 |

## mercaptooxirane (SC1CO1)

| bond | radicals formed | bond dissociation enthalpy (kcal/mol) |
| --- | --- | --- |
| C-S | sulfanyl radical ([SH]) + [CH]1CO1 | 79.0 |
| S-H | [S]C1CO1 + hydrogen atom ([H]) | 85.5 |
| C-H | S[C]1CO1 + hydrogen atom ([H]) | 99.1 |
| C-H | SC1[CH]O1 + hydrogen atom ([H]) | 103.0 |

## NCNS(=O)(=O)CCl

| bond | radicals formed | bond dissociation enthalpy (kcal/mol) |
| --- | --- | --- |
| C-N | amino radical ([NH2]) + [CH2]NS(=O)(=O)CCl | 85.2 |
| C-N | [CH2]N + [NH]S(=O)(=O)CCl | 87.6 |
| N-S | [NH]CN + O=[S](=O)CCl | 77.4 |
| C-S | NCN[S](=O)=O + [CH2]Cl | 68.4 |
| C-Cl | [CH2]S(=O)(=O)NCN + chlorine atom ([Cl]) | 83.7 |
| N-H | [NH]CNS(=O)(=O)CCl + hydrogen atom ([H]) | 103.0 |
| C-H | N[CH]NS(=O)(=O)CCl + hydrogen atom ([H]) | 95.3 |
| N-H | NC[N]S(=O)(=O)CCl + hydrogen atom ([H]) | 103.4 |
| C-H | NCNS(=O)(=O)[CH]Cl + hydrogen atom ([H]) | 98.1 |

## allylcyclopropane (C=CCC1CC1)

| bond | radicals formed | bond dissociation enthalpy (kcal/mol) |
| --- | --- | --- |
| C-C | vinyl radical ([CH]=C) + [CH2]C1CC1 | 97.5 |
| C-C | allyl radical ([CH2]C=C) + [CH]1CC1 | 83.8 |
| C-H | [CH]=CCC1CC1 + hydrogen atom ([H]) | 111.1 |
| C-H | C=[C]CC1CC1 + hydrogen atom ([H]) | 107.7 |
| C-H | C=C[CH]C1CC1 + hydrogen atom ([H]) | 83.5 |
| C-H | C=CC[C]1CC1 + hydrogen atom ([H]) | 106.7 |
| C-H | C=CCC1[CH]C1 + hydrogen atom ([H]) | 108.8 |

## C=CC(C#N)SC#N

| bond | radicals formed | bond dissociation enthalpy (kcal/mol) |
| --- | --- | --- |
| C-C | vinyl radical ([CH]=C) + N#C[CH]SC#N | 89.6 |
| C-C | C=C[CH]SC#N + [C]#N | 98.1 |
| C-S | C=C[CH]C#N + N#C[S] | 45.9 |
| C-S | C=CC([S])C#N + [C]#N | 99.9 |
| C-H | [CH]=CC(C#N)SC#N + hydrogen atom ([H]) | 112.7 |
| C-H | C=[C]C(C#N)SC#N + hydrogen atom ([H]) | 111.0 |
| C-H | C=C[C](C#N)SC#N + hydrogen atom ([H]) | 79.9 |

## COC(C)(C)C[N+](=O)[O-]

| bond | radicals formed | bond dissociation enthalpy (kcal/mol) |
| --- | --- | --- |
| C-O | methyl radical ([CH3]) + CC(C)([O])C[N+](=O)[O-] | 83.2 |
| C-O | methoxy radical (C[O]) + C[C](C)C[N+](=O)[O-] | 82.8 |
| C-C | CO[C](C)C[N+](=O)[O-] + methyl radical ([CH3]) | 83.2 |
| C-C | CO[C](C)C + [CH2][N+](=O)[O-] | 85.0 |
| C-H | [CH2]OC(C)(C)C[N+](=O)[O-] + hydrogen atom ([H]) | 96.4 |
| C-H | [CH2]C(C)(C[N+](=O)[O-])OC + hydrogen atom ([H]) | 102.5 |
| C-H | COC(C)(C)[CH][N+](=O)[O-] + hydrogen atom ([H]) | 98.5 |
| C-N | [CH2]C(C)(C)OC + O=[N+][O-] | 61.2 |